**Geometry and vibrations of CO/C(CP(C)C)=N/CCC#N, C8H15N2OP, computed (isolated molecules, Å, at the energy minimum)**

27
C8H15N2OP
C -0.137 -1.724 2.258
C -1.868 1.008 -1.441
C 0.989 -2.109 -2.311
O 0.902 -0.725 -1.977
H -0.137 -2.788 2.031
C 0.757 1.035 -0.442
H 0.161 -2.660 -1.870
P -0.978 1.404 0.113
H 1.983 -1.470 2.044
C 1.075 -1.057 1.605
N -0.090 -1.379 4.852
H 1.921 -2.532 -1.946
H 1.049 0.011 1.832
H -1.859 -0.069 -1.605
N 1.069 -1.370 0.193
H -2.905 1.328 -1.345
H -1.907 3.641 0.143
H 0.944 -2.147 -3.394
H -1.052 -1.288 1.857
C 0.939 -0.438 -0.659
C -0.912 3.232 -0.027
H 1.435 1.396 0.330
C -0.127 -1.541 3.708
H -1.418 1.498 -2.305
H -0.250 3.634 0.738
H 0.976 1.558 -1.373
H -0.560 3.551 -1.010

Frequencies (harmonic, cm-1): 34, 35, 68, 72, 85, 104, 172, 179, 192, 204, 210, 218, 263, 268, 286, 354, 380, 430, 463, 522, 583, 678, 699, 731, 761, 781, 800, 838, 850, 903, 942, 957, 969, 1039, 1062, 1087, 1111, 1162, 1185, 1206, 1230, 1238, 1299, 1319, 1328, 1332, 1334, 1399, 1461, 1464, 1469, 1475, 1478, 1480, 1483, 1490, 1508, 1515, 1723, 2297, 3026, 3029, 3037, 3057, 3060, 3069, 3086, 3116, 3118, 3120, 3125, 3128, 3128, 3136, 3170
Zero-point energy: 141.0 kcal/mol
Entropy at 298.15 K (vibrations below 60 cm^-1 counted as 60): 517.6 J/(mol K)
Rotational constants (GHz): 0.855, 0.542, 0.375